## Electron affinities of radicals, calculated (isolated molecules, 298.15 K, ±2 kJ/mol)

{"radical": "CN(C)c1nc([O])cc(F)n1", "anion": "CN(C)c1nc([O-])cc(F)n1", "electron_affinity_kj_per_mol": 325.9}